Enthalpies of isomers, computed (gas phase, 298.15 K, ±0.01 eV)

C8H11NO3:

| isomer | enthalpy above the lowest of these (eV) |
| --- | --- |
| C=CC/C=C/C(=O)OCC(N)=O | 0.000 |
| C=CC/C=C\C(=O)OCC(N)=O | 0.065 |

C9H9NO3:

| isomer | enthalpy above the lowest of these (eV) |
| --- | --- |
| O=[N+]([O-])[C@H]1C[C@@H]1Oc1ccccc1 | 0.000 |
| O=[N+]([O-])[C@H]1C[C@H]1Oc1ccccc1 | 0.146 |

C8H14O:

| isomer | enthalpy above the lowest of these (eV) |
| --- | --- |
| C1CC[C@@H]2COC[C@@H]2C1 | 0.000 |
| C1CC[C@H]2COC[C@@H]2C1 | 0.014 |